**Conformers, computed (gas phase, atoms numbered as in the SMILES, hydrogens last, ±0.1 kcal/mol)**

O=C(O)CCOC(=S)CCO

conformer,shape,ΔE (kcal/mol)
1,O1-C2-O3-H12 0°; O1-C2-C4-C5 0°; C2-C4-C5-O6 180°; C4-C5-O6-C7 179°; C5-O6-C7-S8 1°,0.00
2,O1-C2-O3-H12 0°; O1-C2-C4-C5 -70°; C2-C4-C5-O6 68°; C4-C5-O6-C7 -172°; C5-O6-C7-S8 -2°; hydrogen bond O11-H···O1 2.03 Å,0.84
3,O1-C2-O3-H12 0°; O1-C2-C4-C5 -17°; C2-C4-C5-O6 -70°; C4-C5-O6-C7 176°; C5-O6-C7-S8 2°,1.58
4,O1-C2-O3-H12 0°; O1-C2-C4-C5 -18°; C2-C4-C5-O6 -69°; C4-C5-O6-C7 178°; C5-O6-C7-S8 2°,2.25
5,O1-C2-O3-H12 0°; O1-C2-C4-C5 -1°; C2-C4-C5-O6 -175°; C4-C5-O6-C7 -84°; C5-O6-C7-S8 1°,2.65

O=C(O)CCOC(=S)Cc1ccc(F)cc1

conformer,shape,ΔE (kcal/mol)
1,O1-C2-O3-H17 0°; O1-C2-C4-C5 -22°; C2-C4-C5-O6 -62°; C4-C5-O6-C7 -79°; C5-O6-C7-S8 -8°,0.00
2,O1-C2-O3-H17 1°; O1-C2-C4-C5 -35°; C2-C4-C5-O6 -58°; C4-C5-O6-C7 -79°; C5-O6-C7-S8 -9°,0.00
3,O1-C2-O3-H17 0°; O1-C2-C4-C5 -29°; C2-C4-C5-O6 -64°; C4-C5-O6-C7 159°; C5-O6-C7-S8 10°,0.97
4,O1-C2-O3-H17 0°; O1-C2-C4-C5 0°; C2-C4-C5-O6 -175°; C4-C5-O6-C7 -83°; C5-O6-C7-S8 -2°,1.22
5,O1-C2-O3-H17 0°; O1-C2-C4-C5 2°; C2-C4-C5-O6 180°; C4-C5-O6-C7 -176°; C5-O6-C7-S8 -2°,1.62

O=C(O)CCOC(=S)Cc1ccc([N+](=O)[O-])cc1

conformer,shape,ΔE (kcal/mol)
1,O1-C2-O3-H19 0°; O1-C2-C4-C5 -22°; C2-C4-C5-O6 -63°; C4-C5-O6-C7 -80°; C5-O6-C7-S8 -11°,0.00
2,O1-C2-O3-H19 0°; O1-C2-C4-C5 8°; C2-C4-C5-O6 67°; C4-C5-O6-C7 180°; C5-O6-C7-S8 -5°,0.89
3,O1-C2-O3-H19 0°; O1-C2-C4-C5 -22°; C2-C4-C5-O6 -67°; C4-C5-O6-C7 162°; C5-O6-C7-S8 6°,1.18
4,O1-C2-O3-H19 1°; O1-C2-C4-C5 20°; C2-C4-C5-O6 68°; C4-C5-O6-C7 -179°; C5-O6-C7-S8 -1°,1.26
5,O1-C2-O3-H19 -1°; O1-C2-C4-C5 -18°; C2-C4-C5-O6 -69°; C4-C5-O6-C7 -178°; C5-O6-C7-S8 1°,1.27

O=C(O)COC(=S)CB(O)O

conformer,shape,ΔE (kcal/mol)
1,O1-C2-O3-H12 1°; O1-C2-C4-O5 -8°; C2-C4-O5-C6 -75°; C4-O5-C6-S7 -6°; O5-C6-C8-B9 -77°; hydrogen bond O10-H···O1 1.90 Å,0.00
2,O1-C2-O3-H12 0°; O1-C2-C4-O5 2°; C2-C4-O5-C6 -179°; C4-O5-C6-S7 1°; O5-C6-C8-B9 124°,4.34
3,O1-C2-O3-H12 0°; O1-C2-C4-O5 -165°; C2-C4-O5-C6 -174°; C4-O5-C6-S7 -1°; O5-C6-C8-B9 -121°,4.95
4,O1-C2-O3-H12 0°; O1-C2-C4-O5 -160°; C2-C4-O5-C6 -173°; C4-O5-C6-S7 1°; O5-C6-C8-B9 123°,4.99
5,O1-C2-O3-H12 0°; O1-C2-C4-O5 -159°; C2-C4-O5-C6 -173°; C4-O5-C6-S7 3°; O5-C6-C8-B9 83°,8.12

18
O=C(O)COC(=S)CB(O)O conformer 1, 0.00 kcal/mol
O 1.9667 -0.3044 0.5594
C 2.1947 0.2888 -0.4626
O 3.3886 0.3074 -1.0587
C 1.2040 1.1468 -1.2142
O -0.0832 1.0091 -0.6567
C -0.7625 -0.1291 -0.9156
S -0.2539 -1.2942 -1.9343
C -1.9851 -0.1760 -0.0781
B -1.6902 -0.5743 1.4397
O -0.4694 -0.6844 2.0068
O -2.7953 -0.8042 2.2025
H 3.9822 -0.2366 -0.5248
H 1.2215 0.8810 -2.2691
H 1.4811 2.1911 -1.0870
H -2.4523 0.8118 -0.0620
H -2.6947 -0.8857 -0.4950
H 0.3006 -0.5167 1.4466
H -2.5528 -1.0304 3.1032

18
O=C(O)COC(=S)CB(O)O conformer 2, 4.34 kcal/mol
O -2.8883 -1.7437 -0.5198
C -2.9456 -0.5701 -0.7435
O -3.9969 0.0413 -1.3212
C -1.8895 0.4600 -0.4340
O -0.7844 -0.2190 0.1349
C 0.2690 0.5035 0.5058
S 0.3598 2.1372 0.3646
C 1.3418 -0.3709 1.0566
B 2.7649 -0.2487 0.3525
O 3.5304 -1.3717 0.3468
O 3.2487 0.8977 -0.1798
H -4.6535 -0.6433 -1.4994
H -1.5956 0.9829 -1.3438
H -2.2863 1.2026 0.2581
H 1.5087 -0.0685 2.0949
H 1.0073 -1.4060 1.0615
H 4.3942 -1.2069 -0.0385
H 2.6155 1.6235 -0.0956

18
O=C(O)COC(=S)CB(O)O conformer 3, 4.95 kcal/mol
O -3.6269 1.9468 1.2199
C -2.8169 1.3214 0.5914
O -3.0887 0.6646 -0.5419
C -1.3925 1.1739 1.0617
O -0.5727 0.6989 0.0017
C 0.6932 0.3959 0.2793
S 1.3721 0.5490 1.7660
C 1.3966 -0.1066 -0.9340
B 2.0066 -1.5726 -0.8051
O 2.0254 -2.3197 -1.9401
O 2.5311 -2.0711 0.3383
H -4.0283 0.8076 -0.7163
H -1.3716 0.4757 1.8995
H -1.0377 2.1370 1.4217
H 0.7378 -0.0447 -1.7972
H 2.2529 0.5496 -1.1135
H 2.4535 -3.1671 -1.7979
H 2.4661 -1.4387 1.0666

18
O=C(O)COC(=S)CB(O)O conformer 4, 4.99 kcal/mol
O -2.3702 3.5001 -0.5224
C -1.3883 2.8147 -0.6132
O -0.1438 3.2957 -0.7184
C -1.4683 1.3113 -0.6824
O -0.2150 0.7411 -0.3261
C -0.0650 -0.5736 -0.4697
S -1.2285 -1.5732 -1.0542
C 1.2900 -1.0050 -0.0249
B 1.3184 -2.1229 1.1093
O 2.3702 -2.0807 1.9696
O 0.3977 -3.1081 1.2210
H -0.2259 4.2582 -0.6991
H -1.7400 1.0219 -1.6984
H -2.2523 0.9650 -0.0134
H 1.7880 -1.4567 -0.8879
H 1.8728 -0.1384 0.2796
H 2.3474 -2.8143 2.5883
H -0.2873 -3.0350 0.5424

O=C(O)COC(=S)CCCl

conformer,shape,ΔE (kcal/mol)
1,O1-C2-O3-H11 0°; O1-C2-C4-O5 -8°; C2-C4-O5-C6 -75°; C4-O5-C6-S7 -6°; O5-C6-C8-C9 -81°,0.00
2,O1-C2-O3-H11 -2°; O1-C2-C4-O5 168°; C2-C4-O5-C6 -73°; C4-O5-C6-S7 -2°; O5-C6-C8-C9 -80°,1.12
3,O1-C2-O3-H11 3°; O1-C2-C4-O5 -166°; C2-C4-O5-C6 73°; C4-O5-C6-S7 -2°; O5-C6-C8-C9 -49°,1.31
4,O1-C2-O3-H11 0°; O1-C2-C4-O5 -9°; C2-C4-O5-C6 -77°; C4-O5-C6-S7 -7°; O5-C6-C8-C9 -73°,1.32
5,O1-C2-O3-H11 0°; O1-C2-C4-O5 -1°; C2-C4-O5-C6 -179°; C4-O5-C6-S7 -3°; O5-C6-C8-C9 -47°,1.43

17
O=C(O)COC(=S)CCCl conformer 1, 0.00 kcal/mol
O 0.0586 1.0909 -1.8152
C -0.6157 1.7944 -1.1183
O -1.4123 2.7748 -1.5711
C -0.6666 1.7432 0.3929
O 0.0532 0.6259 0.8707
C -0.5150 -0.5829 0.7416
S -2.0257 -0.8678 0.2143
C 0.4844 -1.6425 1.1009
C 1.3978 -1.8778 -0.0951
Cl 2.6404 -3.0884 0.3158
H -1.3273 2.7848 -2.5330
H -1.7032 1.7212 0.7224
H -0.1658 2.6207 0.7945
H 1.0801 -1.3061 1.9487
H -0.0345 -2.5605 1.3584
H 0.8393 -2.2626 -0.9427
H 1.9124 -0.9673 -0.3847

17
O=C(O)COC(=S)CCCl conformer 2, 1.12 kcal/mol
O 2.8920 -0.4070 -2.0496
C 1.8840 -0.0461 -1.5098
O 1.8279 0.9301 -0.5904
C 0.5245 -0.6073 -1.8650
O -0.4964 -0.2683 -0.9403
C -0.4918 -0.8835 0.2504
S 0.5610 -2.0316 0.7145
C -1.5700 -0.2992 1.1169
C -1.0709 1.0128 1.7062
Cl -2.3501 1.7732 2.6866
H 2.7380 1.2222 -0.4515
H 0.6242 -1.6849 -1.9664
H 0.2155 -0.1690 -2.8110
H -2.4554 -0.1088 0.5113
H -1.8137 -0.9958 1.9128
H -0.2196 0.8469 2.3595
H -0.7994 1.7165 0.9257

17
O=C(O)COC(=S)CCCl conformer 3, 1.31 kcal/mol
O -1.3721 -1.3167 3.2099
C -1.0989 -1.2163 2.0462
O -1.9384 -1.5193 1.0454
C 0.2777 -0.8113 1.5681
O 0.3362 -0.4402 0.2000
C -0.1886 0.7419 -0.1474
S -0.9275 1.7755 0.8629
C -0.0148 0.9599 -1.6246
C 1.3971 0.6932 -2.1094
Cl 2.5612 1.7938 -1.3212
H -2.7726 -1.7713 1.4616
H 0.9326 -1.6747 1.6607
H 0.6287 -0.0046 2.2066
H -0.6855 0.2658 -2.1399
H -0.3213 1.9742 -1.8616
H 1.7146 -0.3178 -1.8794
H 1.4717 0.8678 -3.1779

17
O=C(O)COC(=S)CCCl conformer 4, 1.32 kcal/mol
O 1.4621 0.8196 -1.2974
C 0.4351 1.0127 -1.8821
O 0.3469 1.2951 -3.1924
C -0.9417 1.0240 -1.2550
O -0.8740 0.5784 0.0832
C -0.7595 -0.7448 0.2974
S -0.8413 -1.8989 -0.8400
C -0.5055 -0.9781 1.7569
C 0.9152 -0.5839 2.1420
Cl 2.1161 -1.7227 1.4828
H 1.2493 1.3059 -3.5356
H -1.6196 0.4122 -1.8468
H -1.3018 2.0491 -1.2165
H -1.1902 -0.3480 2.3286
H -0.6863 -2.0214 1.9967
H 1.1663 0.4000 1.7572
H 1.0291 -0.5990 3.2210